**Computed conformers (isolated molecules, atoms numbered as in the SMILES, hydrogens last, ±0.4 kJ/mol)**

O=C(NN[C@@H](Br)S(=O)(=O)C(=O)c1nnsn1)C(F)F

conformer: shape, energy above the lowest (kJ/mol)
1: O1-C2-N3-N4 -3°; C2-N3-N4-C5 112°; N3-N4-C5-Br6 -44°; N4-C5-S7-O8 85°; C5-S7-C10-O11 128°; hydrogen bond N3-H···O9 2.21 Å, 0.00
2: O1-C2-N3-N4 -1°; C2-N3-N4-C5 112°; N3-N4-C5-Br6 -44°; N4-C5-S7-O8 -60°; C5-S7-C10-O11 -121°; hydrogen bond N3-H···O8 2.25 Å; hydrogen bond N4-H···O1 2.16 Å, 0.98
3: O1-C2-N3-N4 -3°; C2-N3-N4-C5 112°; N3-N4-C5-Br6 -44°; N4-C5-S7-O8 84°; C5-S7-C10-O11 127°; hydrogen bond N3-H···O9 2.22 Å, 3.11
4: O1-C2-N3-N4 -3°; C2-N3-N4-C5 112°; N3-N4-C5-Br6 -43°; N4-C5-S7-O8 -178°; C5-S7-C10-O11 19°; hydrogen bond N3-H···O9 2.20 Å, 4.72
5: O1-C2-N3-N4 3°; C2-N3-N4-C5 -95°; N3-N4-C5-Br6 -66°; N4-C5-S7-O8 166°; C5-S7-C10-O11 26°, 6.22

CN(C)[C@@H]1C(=O)NC(=O)[C@@H]1c1ccccc1

1: C1-N2-C4-C5 174°; C8-C10-C11-C12 95°, 0.00
2: C1-N2-C4-C5 -76°; C8-C10-C11-C12 -3°, 0.17
3: C1-N2-C4-C5 43°; C8-C10-C11-C12 169°, 1.61
4: C1-N2-C4-C5 -157°; C8-C10-C11-C12 136°, 6.76
5: C1-N2-C4-C5 57°; C8-C10-C11-C12 141°, 8.84